Computed positions (Å), relaxed molecules. Atoms in the order of the SMILES, hydrogens last

CN(CS)C(=O)C[Si](C)(C)C

Positions:
C1 2.44 0.51 0.31
N2 1.94 -0.28 -0.80
C3 2.67 -1.49 -1.07
S4 2.20 -2.89 0.01
C5 0.68 -0.21 -1.32
O6 0.26 -1.11 -2.04
C7 -0.19 0.97 -1.00
Si8 -1.46 0.55 0.35
C9 -2.63 -0.72 -0.33
C10 -0.59 -0.12 1.86
C11 -2.36 2.13 0.78
H12 2.48 -0.10 1.21
H13 1.80 1.36 0.50
H14 3.44 0.88 0.08
H15 3.73 -1.32 -0.89
H16 2.51 -1.79 -2.10
H17 1.02 -3.07 -0.59
H18 -0.76 1.18 -1.90
H19 0.37 1.87 -0.74
H20 -3.19 -0.32 -1.18
H21 -3.35 -1.03 0.43
H22 -2.09 -1.59 -0.68
H23 0.02 -1.00 1.61
H24 -1.32 -0.42 2.61
H25 0.07 0.62 2.31
H26 -1.68 2.88 1.18
H27 -3.13 1.94 1.53
H28 -2.86 2.55 -0.10

Double bond: C5=O6

C=C(C)CN(C=O)C[C@@H]1CO1

Positions:
C1 -1.48 -0.49 -2.36
C2 -1.54 -0.56 -1.02
C3 -2.16 -1.71 -0.29
C4 -0.98 0.55 -0.17
N5 0.06 0.08 0.73
C6 -0.12 0.03 2.07
O7 0.70 -0.36 2.87
C8 1.30 -0.42 0.17
C9 2.33 0.66 -0.04
C10 2.37 1.88 0.75
O11 1.87 1.89 -0.60
H12 -1.90 -1.27 -2.98
H13 -1.02 0.36 -2.85
H14 -2.99 -1.37 0.32
H15 -2.53 -2.47 -0.99
H16 -1.44 -2.19 0.38
H17 -1.77 0.97 0.45
H18 -0.58 1.34 -0.80
H19 -1.12 0.40 2.37
H20 1.08 -0.90 -0.78
H21 1.71 -1.16 0.86
H22 3.26 0.31 -0.48
H23 1.63 2.03 1.52
H24 3.31 2.40 0.88

Double bonds: C1=C2, C6=O7